# Calculated deprotonation enthalpies (isolated molecules, 298.15 K, ±1.9 kJ/mol)

## CC(CO)CCCl

| ion formed | atom | deprotonation enthalpy (kJ/mol) |
| --- | --- | --- |
| CC(C[O-])CCCl | O | 1535.2 |

## CC(=O)C=CCCl

| ion formed | atom | deprotonation enthalpy (kJ/mol) |
| --- | --- | --- |
| [CH2-]C(=O)C=CCCl | C | 1494.7 |

## COC1SCCC1N

| ion formed | atom | deprotonation enthalpy (kJ/mol) |
| --- | --- | --- |
| COC1SCCC1[NH-] | N | 1620.7 |

## CCC1CC(N)CO1

| ion formed | atom | deprotonation enthalpy (kJ/mol) |
| --- | --- | --- |
| CCC1CC([NH-])CO1 | N | 1630.3 |

## [C-]#[N+]CC(N)=O

| ion formed | atom | deprotonation enthalpy (kJ/mol) |
| --- | --- | --- |
| [C-]#[N+]CC([NH-])=O | N | 1463.0 |
| [C-]#[N+][CH-]C(N)=O | C | 1468.0 |

## C#CCC(C)(C)C=O

| ion formed | atom | deprotonation enthalpy (kJ/mol) |
| --- | --- | --- |
| [C-]#CCC(C)(C)C=O | C | 1562.0 |

## CC(=S)OCS(C)=O

| ion formed | atom | deprotonation enthalpy (kJ/mol) |
| --- | --- | --- |
| CC(=S)O[CH-]S(C)=O | C | 1511.0 |
| [CH2-]S(=O)COC(C)=S | C | 1530.0 |

## C#Cc1ccc(C=O)s1

| ion formed | atom | deprotonation enthalpy (kJ/mol) |
| --- | --- | --- |
| [C-]#Cc1ccc(C=O)s1 | C | 1497.9 |

## CS(=O)(=O)COO

| ion formed | atom | deprotonation enthalpy (kJ/mol) |
| --- | --- | --- |
| CS(=O)(=O)CO[O-] | O | 1463.9 |
| [CH2-]S(=O)(=O)COO | C | 1488.3 |